**Heats of reaction (computed, gas phase, 298.15 K, ±0.8 kcal/mol)**

| reaction | type | reaction enthalpy (kcal/mol) |
| --- | --- | --- |
| CC(=O)C1CCCC(C(C)C)O1 + C -> CC1CCCC(C(C)C)O1 + CC=O | exchange of groups with methane | 7.4 |
| CSCNc1cccc(N(C)C)c1 + O[N+](=O)[O-] -> CSCNc1cc(N(C)C)cc([N+](=O)[O-])c1 + O | nitration of the aromatic ring with nitric acid | -31.8 |